# Geometry, calculated (isolated molecules, Å, at the energy minimum)

27
C11H14N2
H 2.737 -1.970 2.010
C 2.236 0.061 1.585
H -3.015 -1.472 -0.935
H 0.939 -2.944 0.666
H 3.032 0.476 2.187
H -1.361 3.966 -0.407
H -0.955 -3.629 -0.349
H -1.022 1.189 -1.246
N -0.355 1.331 -0.510
H -2.304 -0.251 0.131
H 1.875 3.077 1.130
C -0.823 -2.935 -1.190
C 0.217 2.542 -0.173
C -2.237 -1.285 -0.196
C 0.139 -1.068 0.011
H -1.597 -3.147 -1.926
C 1.361 0.896 0.875
C 0.339 0.315 0.103
C 2.067 -1.306 1.482
H 0.262 4.654 -0.354
N -0.930 -1.544 -0.794
H -0.298 3.827 -1.807
H -2.419 -1.930 0.674
C 1.033 -1.868 0.708
C 1.257 2.315 0.686
C -0.327 3.816 -0.717
H 0.150 -3.114 -1.643

Structure: Cc1cc2cccc(N(C)C)c2[nH]1

21
C9H10N2
H -3.039 -2.297 -0.347
N -0.444 -1.212 -0.078
H -0.174 3.166 -0.620
C 2.063 1.235 1.095
C -0.304 1.019 -0.357
H -2.216 1.115 -1.548
H 2.961 -1.026 1.922
C 0.318 -0.103 0.218
H -0.354 -2.099 0.381
C 1.513 -0.026 0.935
H 2.155 -1.939 0.823
C 1.449 2.373 0.542
H -2.155 -2.578 -1.847
H 2.987 1.342 1.649
H -3.376 -1.308 -1.766
C -1.559 -0.814 -0.792
C 0.281 2.284 -0.193
C -1.494 0.535 -0.998
N 2.060 -1.197 1.502
C -2.586 -1.806 -1.210
H 1.915 3.337 0.690

Structure: Cc1cc2cccc(N)c2[nH]1

25
C10H11NO2S
O -2.761 0.173 -2.509
C 1.610 -2.471 2.221
C 0.429 0.940 1.307
C -1.217 1.988 -0.699
C -0.956 0.624 -0.689
H 0.587 2.969 2.017
H 1.757 0.376 3.037
C 1.185 0.084 2.173
C -0.659 2.823 0.276
H 2.271 -2.934 1.489
N 0.260 -1.179 0.573
H -0.248 0.695 -3.566
C -0.313 -0.325 -3.199
H -1.866 2.389 -1.465
H -0.622 -1.002 -3.993
C 0.163 2.311 1.270
H -0.879 3.880 0.252
H 0.629 -0.649 -2.764
O -1.586 -1.756 -1.461
S -1.572 -0.405 -1.962
C 1.050 -1.193 1.705
H 2.179 -2.285 3.128
C -0.142 0.102 0.319
H -0.117 -1.975 0.085
H 0.817 -3.182 2.454

Structure: Cc1cc2cccc(S(C)(=O)=O)c2[nH]1

28
C12H15N
N 0.225 0.442 -0.133
H 1.592 0.073 2.914
C -2.157 -1.310 -2.338
H 0.962 2.695 1.475
C -1.823 -2.472 -0.229
H 0.086 0.904 -3.150
H -0.075 -1.821 2.210
C 0.555 -0.051 1.115
C -0.928 -1.463 0.153
H 0.591 1.284 -0.536
H 3.625 1.196 2.048
C -2.426 -2.384 -1.470
H -1.242 1.812 -2.431
C -0.134 -1.215 1.322
H -1.535 0.783 -3.830
H 1.723 2.544 3.054
C 1.032 2.064 2.363
C -1.279 -0.294 -1.996
C 1.526 0.664 1.999
C 2.916 0.728 1.365
H -3.120 -3.151 -1.785
C -0.677 -0.402 -0.739
H 3.278 -0.266 1.112
H -2.036 -3.301 0.432
H 0.047 2.025 2.826
H 2.898 1.323 0.450
H -2.649 -1.272 -3.301
C -0.976 0.863 -2.901

Structure: Cc1cccc2cc(C(C)C)[nH]c12

22
C10H8F3N
C 2.018 1.207 -0.486
H -1.321 -0.189 2.757
H 0.809 2.539 2.397
C -0.159 0.956 1.358
C 1.924 2.011 0.631
H 2.844 1.309 -1.175
N -0.878 -0.859 -0.207
C -1.058 -2.502 -2.054
F -0.810 -3.673 -1.446
H -2.265 0.941 1.788
C -0.379 -1.366 -1.384
C 0.849 1.887 1.535
H 1.378 -0.933 -2.592
H 2.685 2.753 0.824
H -1.750 -1.124 0.211
C -0.043 0.144 0.223
F -0.672 -2.623 -3.321
C -1.312 0.803 2.303
C 0.777 -0.725 -1.724
C 1.014 0.251 -0.703
H -1.255 1.538 3.102
F -2.393 -2.348 -2.036

Structure: Cc1cccc2cc(C(F)(F)F)[nH]c12

21
C10H9NO
H -0.600 3.498 -0.271
C -0.032 0.129 -0.080
H 0.053 -3.737 -2.171
H -1.523 2.287 -1.161
N -0.224 -0.454 -1.302
C 0.103 1.769 1.609
C 0.000 -1.804 -1.195
H 0.022 2.796 1.940
C -0.547 2.512 -0.728
C -0.155 1.478 0.283
O -0.461 -2.255 -3.449
C 0.346 -2.111 0.102
H 0.579 -3.096 0.470
C 0.331 -0.887 0.833
H 0.175 2.557 -1.545
H -0.495 -0.009 -2.161
H 0.657 1.067 3.566
C -0.143 -2.668 -2.350
C 0.584 -0.546 2.173
C 0.468 0.776 2.543
H 0.863 -1.302 2.893

Structure: Cc1cccc2cc(C=O)[nH]c12